Enthalpies of homolysis (calculated, isolated molecules, 298.15 K, ±0.5 kcal/mol)

CC(O)C(O)C(N)=O:

bond  radicals formed            enthalpy of homolysis (kcal/mol)
N-H   CC(O)C(O)C([NH])=O + [H]   113.9
O-H   CC([O])C(O)C(N)=O + [H]    106.4
O-H   CC(O)C([O])C(N)=O + [H]    105.4
C-N   CC(O)C(O)[C]=O + [NH2]     103.2
C-H   [CH2]C(O)C(O)C(N)=O + [H]  102.4
C-O   C[CH]C(O)C(N)=O + [OH]     98.4
C-H   C[C](O)C(O)C(N)=O + [H]    94.7
C-O   CC(O)[CH]C(N)=O + [OH]     93.4
C-C   [CH3] + NC(=O)C(O)[CH]O    88.0
C-C   CC(O)[CH]O + N[C]=O        87.7
C-H   CC(O)[C](O)C(N)=O + [H]    86.0
C-C   C[CH]O + NC(=O)[CH]O       75.8

CC1CCSC1:

bond  radicals formed     enthalpy of homolysis (kcal/mol)
C-H   [CH2]C1CCSC1 + [H]  101.7
C-H   CC1[CH]CSC1 + [H]   98.7
C-H   C[C]1CCSC1 + [H]    96.6
C-H   CC1[CH]SCC1 + [H]   91.3
C-H   CC1C[CH]SC1 + [H]   91.2
C-C   [CH3] + [CH]1CCSC1  88.3

CC(C)(N)C1CCCN1:

bond  radicals formed            enthalpy of homolysis (kcal/mol)
C-H   [CH2]C(C)(N)C1CCCN1 + [H]  102.2
N-H   CC(C)([NH])C1CCCN1 + [H]   100.6
C-H   CC(C)(N)C1C[CH]CN1 + [H]   97.5
C-H   CC(C)(N)C1[CH]CCN1 + [H]   96.9
C-H   CC(C)(N)C1CC[CH]N1 + [H]   92.0
N-H   CC(C)(N)C1CCC[N]1 + [H]    91.8
C-H   CC(C)(N)[C]1CCCN1 + [H]    91.0
C-N   C[C](C)C1CCCN1 + [NH2]     87.0
C-C   [CH3] + C[C](N)C1CCCN1     82.3
C-C   C[C](C)N + [CH]1CCCN1      75.2

OB(O)c1cccnc1:

bond  radicals formed        enthalpy of homolysis (kcal/mol)
B-O   [OH] + O[B]c1cccnc1    148.6
C-B   O[B]O + [c]1cccnc1     118.2
O-H   [O]B(O)c1cccnc1 + [H]  115.5
C-H   OB(O)c1c[c]cnc1 + [H]  113.1
C-H   OB(O)c1[c]ccnc1 + [H]  110.0
C-H   OB(O)c1cc[c]nc1 + [H]  107.2
C-H   OB(O)c1[c]nccc1 + [H]  104.8